**Isomers, computed (gas phase, 298.15 K)**

**C13H14O3S (±0.7 kcal/mol)**

isomer: relative enthalpy (kcal/mol)
CC(=O)c1ccc2cc([C@@H](O)CCO)sc2c1: 0.0
CCc1c(S(C)(=O)=O)cc2ccccc2c1O: 1.6
O[C@H](Cc1cccs1)[C@@H](O)Oc1ccccc1: 11.3
c1ccc(OCOCOCc2cccs2)cc1: 33.7

**C4H8N2O (±0.17 kcal/mol)**

NC[C@@H]1N[C@H]1C=O: 0.0
NC[C@@H]1N[C@@H]1C=O: 2.8

**C5H8FNO2 (±0.4 kcal/mol)**

N=C(CCF)CC(=O)O: 0.0
COC(=O)C/C=N/CF: 14.8
CC(=O)O[C@@H]1C[N@@]1CF: 26.7

**C9H16N2O3 (±0.6 kcal/mol)**

CC[C@@]1(C(N)=O)CC[C@H]1[C@@H](O)C(N)=O: 0.0
CC(=O)N[C@@H]1CC[C@]1(O)C(=O)N(C)C: 17.6
COC(=O)N1CC[C@@H](N(C)C)CC1=O: 17.9
COC(=O)[C@@]12C[C@H](N)CC[C@@H]1OCN2: 20.8
CC(=O)N[C@@]12CCNC[C@@H]1COCO2: 21.3
COC(=O)[C@@H]1CCN(N(C)C)C(=O)C1: 32.4
CC[C@@]1(C(N)=O)CCC[C@@H]([N+](=O)[O-])C1: 52.9
CC(=O)N[C@@H]1CC[C@](C)([N+](=O)[O-])[C@@H]1C: 56.1
CC(=O)N[C@@H]1CCCC[C@H]([N+](=O)[O-])C1: 62.5
O/N=C/N1CCC[C@@H](O)[C@H]2OCC[C@H]21: 68.6
CN[C@@H]1CCC[C@@]2([N+](=O)[O-])CCO[C@@H]12: 84.7
CC(C)(C/C=N/O)[C@@H]1CC[C@H]1[N+](=O)[O-]: 125.5

**C14H21NO3S (±0.3 kcal/mol)**

C#C[C@@]1(C(C)=O)CCC[C@@](CO)(/C(=N/O)SC)CC1: 0.0
C#C[C@@]1(C(C)=O)CCC[C@@](CO)(/C(=N\O)SC)CC1: 0.8
C#C[C@@]1(C(C)=O)CCC[C@](CO)(/C(=N/O)SC)CC1: 0.9
C#C[C@@]1(C(C)=O)CCC[C@](CO)(/C(=N\O)SC)CC1: 1.2

**C8H9NO (±0.2 kcal/mol)**

C/C(=N\O)c1ccccc1: 0.0
C/C(=N/O)c1ccccc1: 2.3